Electron affinities of radicals (calculated, gas phase, 298.15 K, machine-learned potential, ±0.7 kcal/mol)

radical                               anion                                  electron affinity (kcal/mol)
[CH2]S(=O)(=O)c1ccccc1C(=O)NC1SCCC1C  [CH2-]S(=O)(=O)c1ccccc1C(=O)NC1SCCC1C  64.8
CC1CCSC1[N]C(=O)c1ccccc1S(C)(=O)=O    CC1CCSC1[N-]C(=O)c1ccccc1S(C)(=O)=O    76.9